Bond strengths, computed (gas phase, 298.15 K, ±0.5 kcal/mol)

**CC(CC(=O)O)CC(=O)O**

bond	radicals formed	bond dissociation enthalpy (kcal/mol)
O-H	CC(CC([O])=O)CC(=O)O + hydrogen atom ([H])	109.7
C-O	CC(C[C]=O)CC(=O)O + hydroxyl radical ([OH])	109.5
C-H	[CH2]C(CC(=O)O)CC(=O)O + hydrogen atom ([H])	102.2
C-H	C[C](CC(=O)O)CC(=O)O + hydrogen atom ([H])	97.8
C-H	CC([CH]C(=O)O)CC(=O)O + hydrogen atom ([H])	95.0
C-C	[CH2]C(C)CC(=O)O + O=[C]O	93.5
C-C	methyl radical ([CH3]) + O=C(O)C[CH]CC(=O)O	89.6
C-C	C[CH]CC(=O)O + [CH2]C(=O)O	85.0

**CC(CC(=O)O)CC(F)(F)F**

bond	radicals formed	bond dissociation enthalpy (kcal/mol)
C-F	CC(C[C](F)F)CC(=O)O + fluorine atom ([F])	126.9
O-H	CC(CC([O])=O)CC(F)(F)F + hydrogen atom ([H])	110.3
C-O	CC(C[C]=O)CC(F)(F)F + hydroxyl radical ([OH])	109.7
C-H	[CH2]C(CC(=O)O)CC(F)(F)F + hydrogen atom ([H])	102.5
C-H	CC([CH]C(F)(F)F)CC(=O)O + hydrogen atom ([H])	102.0
C-C	[CH2]C(C)CC(=O)O + F[C](F)F	100.9
C-H	C[C](CC(=O)O)CC(F)(F)F + hydrogen atom ([H])	97.2
C-H	CC([CH]C(=O)O)CC(F)(F)F + hydrogen atom ([H])	94.7
C-C	[CH2]C(C)CC(F)(F)F + O=[C]O	93.4
C-C	C[CH]CC(=O)O + [CH2]C(F)(F)F	90.8
C-C	methyl radical ([CH3]) + O=C(O)C[CH]CC(F)(F)F	88.8
C-C	C[CH]CC(F)(F)F + [CH2]C(=O)O	84.1